Relaxed molecules, calculated positions (Å). Atoms in no particular order

atom,x (Å),y (Å),z (Å)
C1,-1.773,0.207,-1.447
C2,1.501,-0.308,0.212
O3,-1.433,-0.038,-2.768
C4,2.331,-0.189,2.511
H5,0.816,-0.414,-1.762
C6,1.319,-0.080,1.626
F7,-3.426,-0.799,-3.401
H8,1.941,0.379,6.137
C9,2.054,0.216,5.094
F10,-2.982,1.280,-3.671
H11,2.503,-0.573,-0.104
H12,-1.184,0.328,0.510
C13,-2.440,0.061,-3.658
C14,2.171,0.031,3.905
H15,-2.805,0.462,-1.265
H16,0.339,0.187,1.998
C17,0.542,-0.218,-0.736
F18,-1.952,-0.198,-4.852
C19,-0.844,0.122,-0.493
H20,3.323,-0.456,2.164

Bonds of each atom but hydrogen, with their lengths:
C1: O3 1.386, H15 1.079, C19 1.334
C2: C6 1.444, H11 1.084, C17 1.351
O3: C1 1.386, C13 1.348
C4: C6 1.349, C14 1.420, H20 1.084
C6: C2 1.444, C4 1.349, H16 1.082
F7: C13 1.333
C9: H8 1.062, C14 1.209
F10: C13 1.334
C13: O3 1.348, F7 1.333, F10 1.334, F18 1.316
C14: C4 1.420, C9 1.209
C17: C2 1.351, H5 1.080, C19 1.448
F18: C13 1.316
C19: C1 1.334, H12 1.079, C17 1.448

Double bonds: C1=C19, C2=C17, C4=C6
Triple bond: C9#C14

C4=C6 E: C14 and C2 on opposite sides
C2=C17 Z: C6 and C19 on the same side
C19=C1 Z: C17 and O3 on the same side

SMILES: C#C/C=C/C=C\C=C/OC(F)(F)F

Atoms in the order of the SMILES: C9, C14, C4, C6, C2, C17, C19, C1, O3, C13, F7, F10, F18

---

atom,x (Å),y (Å),z (Å)
H1,-1.131,0.271,0.908
H2,-0.980,-1.427,1.246
C3,0.159,-0.734,-3.950
C4,-2.068,0.355,3.379
C5,1.295,0.060,-0.163
O6,0.060,-0.618,3.795
H7,2.082,1.799,-2.055
C8,-0.764,-0.261,2.971
H9,-0.427,0.014,-4.480
C10,-0.552,-0.444,1.484
H11,0.372,-1.566,-4.617
C12,1.182,1.267,-2.363
H13,-0.402,-1.096,-3.091
O14,1.786,-0.982,1.841
O15,-0.775,0.758,-1.135
C16,0.448,0.690,-1.170
H17,2.352,-0.012,-0.377
H18,-2.186,0.309,4.456
H19,1.383,-1.068,2.725
H20,-2.892,-0.156,2.882
C21,0.879,-0.431,1.024
H22,0.517,1.939,-2.903
H23,-2.089,1.393,3.044
S24,1.752,-0.059,-3.451

Bonds of each atom but hydrogen, with their lengths:
C3: H9 1.088, H11 1.087, H13 1.088, S24 1.801
C4: C8 1.499, H18 1.084, H20 1.090, H23 1.091
C5: C16 1.459, H17 1.081, C21 1.350
O6: C8 1.219
C8: C4 1.499, O6 1.219, C10 1.513
C10: H1 1.085, H2 1.098, C8 1.513, C21 1.503
C12: H7 1.090, C16 1.515, H22 1.089, S24 1.807
O14: H19 0.975, C21 1.339
O15: C16 1.225
C16: C5 1.459, C12 1.515, O15 1.225
C21: C5 1.350, C10 1.503, O14 1.339
S24: C3 1.801, C12 1.807

Double bonds: C5=C21, O6=C8, O15=C16

C5=C21 E: C16 and O14 on opposite sides

SMILES: CSCC(=O)/C=C(/O)CC(C)=O

Atoms in the order of the SMILES: C3, S24, C12, C16, O15, C5, C21, O14, C10, C8, C4, O6

---

atom,x (Å),y (Å),z (Å)
H1,-0.452,2.345,0.419
C2,0.600,0.164,1.543
C3,-0.055,-0.613,-0.773
O4,-1.678,1.636,-1.094
C5,0.804,-1.820,-0.813
F6,1.654,-1.744,-1.879
H7,1.408,-1.992,0.074
H8,-1.827,1.365,0.888
H9,-0.658,-0.460,-1.659
H10,-0.108,0.211,2.372
C11,-1.034,1.458,0.146
H12,1.181,-0.745,1.653
H13,-1.014,1.855,-1.751
F14,0.040,-2.931,-1.016
H15,1.276,1.014,1.652
C16,-0.136,0.252,0.239

Bonds of each atom but hydrogen, with their lengths:
C2: H10 1.091, H12 1.084, H15 1.091, C16 1.500
C3: C5 1.482, H9 1.083, C16 1.334
O4: C11 1.409, H13 0.959
C5: C3 1.482, F6 1.366, H7 1.087, F14 1.364
F6: C5 1.366
C11: H1 1.095, O4 1.409, H8 1.090, C16 1.506
F14: C5 1.364
C16: C2 1.500, C3 1.334, C11 1.506

Double bond: C3=C16

C16=C3 E: C11 and C5 on opposite sides

SMILES: C/C(=C\C(F)F)CO

Atoms in the order of the SMILES: C2, C16, C3, C5, F6, F14, C11, O4

---

atom,x (Å),y (Å),z (Å)
H1,3.217,0.133,1.549
C2,1.577,0.046,0.163
Cl3,-3.012,-0.268,-4.952
C4,-0.743,0.007,-3.526
H5,0.492,-1.116,4.181
C6,-2.021,-0.511,-1.105
H7,1.258,0.905,5.239
C8,-0.650,-0.247,-1.124
O9,1.516,2.090,2.228
Si10,0.538,0.353,4.074
H11,-0.816,0.921,4.013
H12,-2.498,-0.707,-0.156
C13,-0.019,0.013,-2.341
H14,-0.264,0.208,-4.473
H15,-3.814,-0.722,-2.276
H16,2.016,-1.112,1.932
C17,-2.105,-0.260,-3.483
C18,-2.754,-0.519,-2.280
H19,1.725,1.068,-0.195
C20,0.092,-0.242,0.167
H21,2.078,-0.617,-0.542
H22,1.039,0.226,-2.376
O23,-0.489,-0.453,1.217
C24,1.483,0.903,2.502
C25,2.150,-0.096,1.565

Bonds of each atom but hydrogen, with their lengths:
C2: H19 1.093, C20 1.513, H21 1.090, C25 1.521
Cl3: C17 1.726
C4: C13 1.389, H14 1.080, C17 1.389
C6: C8 1.396, H12 1.080, C18 1.385
C8: C6 1.396, C13 1.395, C20 1.489
O9: C24 1.219
Si10: H5 1.474, H7 1.477, H11 1.470, C24 1.915
C13: C4 1.389, C8 1.395, H22 1.080
C17: Cl3 1.726, C4 1.389, C18 1.391
C18: C6 1.385, H15 1.079, C17 1.391
C20: C2 1.513, C8 1.489, O23 1.218
O23: C20 1.218
C24: O9 1.219, Si10 1.915, C25 1.523
C25: H1 1.091, C2 1.521, H16 1.089, C24 1.523

Double bonds: O9=C24, C20=O23
Aromatic bonds: C4:C13, C4:C17, C6:C8, C6:C18, C8:C13, C17:C18

SMILES: O=C([SiH3])CCC(=O)c1ccc(Cl)cc1

Atoms in the order of the SMILES: O9, C24, Si10, C25, C2, C20, O23, C8, C13, C4, C17, Cl3, C18, C6